**Conformers (computed, isolated molecules, atoms numbered as in the SMILES, hydrogens last, machine-learned potential, ±0.4 kJ/mol)**

**OB(O)[C@H]1OCCCC[C@@H]1CCCc1ccccc1**

conformer: shape | energy above the lowest (kJ/mol)
1: H20-O1-B2-O3 0°; O1-B2-O3-H21 -180°; O1-B2-C4-O5 -179°; C9-C10-C11-C12 107°; C10-C11-C12-C13 -63°; hydrogen bond O3-H···O5 2.02 Å | 0.00
2: H20-O1-B2-O3 -180°; O1-B2-O3-H21 -176°; O1-B2-C4-O5 170°; C9-C10-C11-C12 -65°; C10-C11-C12-C13 -173°; hydrogen bond O3-H···O5 2.04 Å | 6.49
3: H20-O1-B2-O3 -3°; O1-B2-O3-H21 179°; O1-B2-C4-O5 -85°; C9-C10-C11-C12 55°; C10-C11-C12-C13 58° | 13.57
4: H20-O1-B2-O3 -3°; O1-B2-O3-H21 2°; O1-B2-C4-O5 -84°; C9-C10-C11-C12 177°; C10-C11-C12-C13 -176° | 21.79
5: H20-O1-B2-O3 -4°; O1-B2-O3-H21 2°; O1-B2-C4-O5 -83°; C9-C10-C11-C12 -89°; C10-C11-C12-C13 63° | 32.24

**OB(O)[C@H]1OCN[C@@]2(CCc3nnn[nH]3)CCNC[C@H]12**

1: H21-O1-B2-O3 1°; O1-B2-O3-H22 -178°; O1-B2-C4-O5 173°; N7-C8-C9-C10 65°; C8-C9-C10-C11 -168°; B2 on C4 equatorial; C9 on C8 axial; C16 on C8 equatorial; C19 on C20 equatorial; N7 on C8 equatorial; C9 on C8 axial; C4 on C20 equatorial; hydrogen bond O3-H···O5 2.08 Å | 0.00
2: H21-O1-B2-O3 -178°; O1-B2-O3-H22 0°; O1-B2-C4-O5 -5°; N7-C8-C9-C10 60°; C8-C9-C10-C11 103°; hydrogen bond O1-H···O5 2.08 Å | 9.36
3: H21-O1-B2-O3 1°; O1-B2-O3-H22 -179°; O1-B2-C4-O5 -170°; N7-C8-C9-C10 63°; C8-C9-C10-C11 90°; hydrogen bond O3-H···O5 2.17 Å | 10.97
4: H21-O1-B2-O3 180°; O1-B2-O3-H22 -177°; O1-B2-C4-O5 170°; N7-C8-C9-C10 46°; C8-C9-C10-C11 168°; hydrogen bond O3-H···O5 2.08 Å | 12.11
5: H21-O1-B2-O3 2°; O1-B2-O3-H22 -4°; O1-B2-C4-O5 105°; N7-C8-C9-C10 50°; C8-C9-C10-C11 178°; B2 on C4 equatorial; C9 on C8 axial; C16 on C8 equatorial; C19 on C20 equatorial; N7 on C8 equatorial; C9 on C8 axial; C4 on C20 equatorial | 32.90